Distorted molecules, computed positions (bohr), displacements from the relaxed shape (bohr), forces (hartree/bohr, ±0.00018) and work on the way back, half of force times distance (hartree). Atoms in the order of the SMILES, hydrogens last

# O=CCC(=S)C1CC1

Positions:
O1 -0.689 -5.173 2.666
C2 0.738 -4.255 0.705
C3 2.560 -2.269 0.668
C4 1.293 -0.137 -0.821
S5 2.115 0.411 -3.703
C6 -0.387 1.240 0.457
C7 -2.859 2.055 -0.732
C8 -0.630 4.077 -0.144
H9 0.482 -5.480 -1.056
H10 4.302 -2.889 -0.039
H11 2.830 -1.850 2.487
H12 -0.894 0.521 2.383
H13 -2.891 1.857 -2.792
H14 -4.616 2.387 0.164
H15 0.203 4.689 -1.323
H16 -1.427 5.075 1.581

Displacements:
O1 -0.135 -0.043 0.174
C2 0.061 0.238 0.020
C3 0.021 0.045 -0.049
C4 -0.106 0.045 -0.023
S5 -0.111 0.084 0.017
C6 0.193 0.003 -0.085
C7 0.006 -0.129 0.193
C8 0.320 0.053 -0.099
H9 0.007 -0.033 0.101
H10 0.006 0.032 0.126
H11 -0.014 -0.099 -0.186
H12 0.029 -0.128 -0.082
H13 -0.025 0.142 0.118
H14 0.039 0.301 0.119
H15 -0.126 -0.094 0.118
H16 -0.031 -0.153 0.042

Forces:
O1 0.0817 0.0664 -0.0977
C2 -0.1042 -0.1303 0.0635
C3 -0.0226 0.0137 -0.0360
C4 0.0876 -0.0578 -0.0465
S5 0.0061 -0.0014 -0.0192
C6 -0.1028 0.0508 0.0852
C7 0.0522 0.0429 -0.0539
C8 -0.2649 -0.1754 0.3286
H9 0.0032 0.0227 0.0176
H10 0.0205 -0.0076 -0.0226
H11 0.0110 0.0310 0.0738
H12 0.0176 0.0157 -0.0119
H13 -0.0055 -0.0093 0.0090
H14 -0.0069 -0.0063 0.0163
H15 0.1981 0.1465 -0.2773
H16 0.0288 -0.0016 -0.0290

Work:
O1 0.0154
C2 0.0180
C3 -0.0010
C4 0.0054
S5 0.0006
C6 0.0135
C7 0.0078
C8 0.0633
H9 -0.0005
H10 0.0015
H11 0.0085
H12 0.0003
H13 0.0001
H14 0.0001
H15 0.0357
H16 0.0009

Sum of the work: 0.1696 hartree. Energy above the relaxed shape: 0.1552 hartree

# COC(CN)(OC)OC(F)(F)F

Positions:
C1 0.339 -4.354 0.046
O2 -1.132 -2.108 -0.063
C3 0.397 0.164 0.236
C4 2.198 0.342 -2.149
N5 3.403 2.790 -2.351
O6 1.507 0.510 2.203
C7 -0.032 0.479 4.419
O8 -1.581 2.126 -0.230
C9 -3.691 1.857 -1.622
F10 -3.276 0.824 -3.884
F11 -4.624 4.159 -1.991
F12 -5.467 0.499 -0.479
H13 1.780 -4.221 1.512
H14 1.226 -4.756 -1.767
H15 -0.973 -5.862 0.504
H16 3.645 -1.075 -1.796
H17 1.266 -0.123 -3.922
H18 2.088 4.138 -2.681
H19 4.233 3.231 -0.687
H20 -1.301 2.095 4.441
H21 -1.126 -1.257 4.531
H22 1.271 0.590 5.998

Displacements:
C1 0.000 0.000 0.000
O2 0.000 0.000 0.000
C3 0.152 0.046 0.269
C4 0.000 0.000 0.000
N5 0.000 0.000 0.000
O6 0.000 0.000 0.000
C7 0.000 0.000 0.000
O8 0.000 0.000 0.000
C9 0.000 0.000 0.000
F10 0.000 0.000 0.000
F11 0.000 0.000 0.000
F12 0.000 0.000 0.000
H13 0.000 0.000 0.000
H14 0.000 0.000 0.000
H15 0.000 0.000 0.000
H16 0.000 0.000 0.000
H17 0.000 0.000 0.000
H18 0.000 0.000 0.000
H19 0.000 0.000 0.000
H20 0.000 0.000 0.000
H21 0.000 0.000 0.000
H22 0.000 0.000 0.000

Forces:
C1 -0.0049 0.0011 0.0005
O2 0.0173 0.0095 0.0177
C3 -0.0924 -0.0398 -0.2028
C4 0.0047 0.0038 0.0279
N5 0.0021 0.0008 -0.0025
O6 0.0578 0.0220 0.1215
C7 -0.0011 0.0009 0.0195
O8 0.0041 0.0110 0.0149
C9 0.0131 -0.0057 0.0069
F10 -0.0011 0.0001 -0.0014
F11 -0.0010 0.0012 -0.0011
F12 -0.0024 -0.0008 0.0001
H13 0.0011 -0.0018 0.0007
H14 0.0010 -0.0002 -0.0003
H15 0.0012 -0.0015 0.0004
H16 0.0038 -0.0007 -0.0030
H17 -0.0065 0.0002 0.0073
H18 -0.0001 -0.0007 0.0004
H19 0.0013 0.0008 -0.0008
H20 0.0016 -0.0006 -0.0025
H21 0.0012 0.0003 -0.0026
H22 -0.0007 0.0000 -0.0007

Work:
C1 0.0000
O2 0.0000
C3 0.0352
C4 0.0000
N5 0.0000
O6 0.0000
C7 0.0000
O8 0.0000
C9 0.0000
F10 0.0000
F11 0.0000
F12 0.0000
H13 0.0000
H14 0.0000
H15 0.0000
H16 0.0000
H17 0.0000
H18 0.0000
H19 0.0000
H20 0.0000
H21 0.0000
H22 0.0000

Sum of the work: 0.0352 hartree. Energy above the relaxed shape: 0.0311 hartree

# C1=CN(c2cccs2)CC1

Positions:
C1 -1.175 4.543 1.636
C2 -1.504 2.225 2.180
N3 -0.804 0.613 0.177
C4 -0.069 -1.814 0.154
C5 0.914 -3.169 -1.372
C6 1.418 -5.935 -0.882
C7 0.367 -6.288 1.621
S8 -0.652 -3.776 2.960
C9 0.242 2.401 -1.777
C10 -0.552 5.087 -0.791
H11 -1.638 6.227 3.030
H12 -1.965 1.548 3.883
H13 1.756 -2.568 -3.180
H14 2.678 -7.033 -1.751
H15 0.410 -8.240 2.599
H16 2.483 1.984 -1.655
H17 -0.429 1.798 -4.006
H18 0.919 6.363 -1.429
H19 -2.176 5.448 -1.952

Displacements:
C1 0.035 -0.119 -0.134
C2 -0.101 0.028 -0.098
N3 0.070 -0.082 0.010
C4 0.086 -0.010 -0.159
C5 -0.202 0.017 0.103
C6 -0.040 -0.184 -0.159
C7 -0.097 -0.015 0.032
S8 0.270 -0.138 0.047
C9 -0.027 0.080 -0.013
C10 -0.020 0.085 0.189
H11 0.005 0.061 -0.039
H12 -0.016 0.244 -0.142
H13 -0.005 -0.154 0.065
H14 0.264 0.110 0.114
H15 -0.058 -0.211 -0.012
H16 0.157 -0.122 0.042
H17 -0.041 0.009 -0.367
H18 -0.058 0.000 -0.139
H19 -0.002 -0.188 0.108

Forces:
C1 -0.0276 0.1231 0.1205
C2 0.0239 -0.0643 -0.0316
N3 -0.0160 0.0564 -0.0274
C4 -0.1000 0.0803 0.1929
C5 0.1420 -0.1642 -0.2032
C6 -0.0872 0.0909 0.1104
C7 0.0590 -0.1019 -0.0698
S8 -0.0355 0.0679 0.0228
C9 0.0374 -0.0493 -0.0413
C10 0.0337 -0.0280 -0.1296
H11 0.0080 -0.0430 -0.0264
H12 -0.0209 -0.0300 0.0581
H13 -0.0119 0.0061 0.0076
H14 0.0383 -0.0442 -0.0384
H15 -0.0014 0.0411 -0.0128
H16 -0.0459 0.0168 -0.0089
H17 0.0174 0.0193 0.0667
H18 0.0008 0.0086 0.0140
H19 -0.0141 0.0146 -0.0038

Work:
C1 0.0159
C2 0.0006
N3 0.0030
C4 0.0200
C5 0.0262
C6 0.0154
C7 0.0032
S8 0.0089
C9 0.0022
C10 0.0138
H11 0.0008
H12 0.0076
H13 0.0002
H14 -0.0004
H15 0.0042
H16 0.0048
H17 0.0125
H18 0.0010
H19 0.0016

Sum of the work: 0.1415 hartree. Energy above the relaxed shape: 0.1409 hartree